**Bond strengths, calculated (isolated molecules, 298.15 K, ±0.03 eV)**

**C=CC(C)C(=O)NCCc1ccccc1**

bond: radicals formed | bond dissociation enthalpy (eV)
C-H: C=CC(C)C(=O)NCCc1cc[c]cc1 + hydrogen atom, [H] | 4.894
C-H: C=CC(C)C(=O)NCCc1c[c]ccc1 + hydrogen atom, [H] | 4.886
C-H: C=CC(C)C(=O)NCCc1[c]cccc1 + hydrogen atom, [H] | 4.882
C-H: [CH]=CC(C)C(=O)NCCc1ccccc1 + hydrogen atom, [H] | 4.842
N-H: C=CC(C)C(=O)[N]CCc1ccccc1 + hydrogen atom, [H] | 4.764
C-H: C=[C]C(C)C(=O)NCCc1ccccc1 + hydrogen atom, [H] | 4.696
C-C: [CH2]CNC(=O)C(C)C=C + phenyl radical, [c]1ccccc1 | 4.559
C-H: [CH2]C(C=C)C(=O)NCCc1ccccc1 + hydrogen atom, [H] | 4.420
C-N: C=CC(C)[C]=O + [NH]CCc1ccccc1 | 4.301
C-N: C=CC(C)C([NH])=O + [CH2]Cc1ccccc1 | 4.297
C-C: vinyl radical, [CH]=C + C[CH]C(=O)NCCc1ccccc1 | 4.085
C-H: C=CC(C)C(=O)N[CH]Cc1ccccc1 + hydrogen atom, [H] | 4.075
C-H: C=CC(C)C(=O)NC[CH]c1ccccc1 + hydrogen atom, [H] | 3.897
C-H: C=C[C](C)C(=O)NCCc1ccccc1 + hydrogen atom, [H] | 3.570
C-C: C=C[CH]C(=O)NCCc1ccccc1 + methyl radical, [CH3] | 3.199
C-C: C=C[CH]C + O=[C]NCCc1ccccc1 | 3.165
C-C: [CH2]NC(=O)C(C)C=C + benzyl radical, [CH2]c1ccccc1 | 3.153

**C=CC(CC#N)C(=O)NCNC(C)=O**

C-C: [CH2]C(C=C)C(=O)NCNC(C)=O + [C]#N | 5.318
N-H: C=CC(CC#N)C(=O)[N]CNC(C)=O + hydrogen atom, [H] | 4.878
C-H: [CH]=CC(CC#N)C(=O)NCNC(C)=O + hydrogen atom, [H] | 4.828
N-H: C=CC(CC#N)C(=O)NC[N]C(C)=O + hydrogen atom, [H] | 4.812
C-H: C=[C]C(CC#N)C(=O)NCNC(C)=O + hydrogen atom, [H] | 4.785
C-N: C=CC([C]=O)CC#N + CC(=O)NC[NH] | 4.479
C-N: C=CC(CC#N)C(=O)NC[NH] + acetyl radical, C[C]=O | 4.363
C-H: [CH2]C(=O)NCNC(=O)C(C=C)CC#N + hydrogen atom, [H] | 4.288
C-C: vinyl radical, [CH]=C + CC(=O)NCNC(=O)[CH]CC#N | 4.211
C-N: C=CC(CC#N)C([NH])=O + [CH2]NC(C)=O | 4.208
C-H: C=CC(CC#N)C(=O)N[CH]NC(C)=O + hydrogen atom, [H] | 4.170
C-H: C=CC([CH]C#N)C(=O)NCNC(C)=O + hydrogen atom, [H] | 4.163
C-N: [CH2]NC(=O)C(C=C)CC#N + CC([NH])=O | 4.111
C-C: C=CC(CC#N)C(=O)NCN[C]=O + methyl radical, [CH3] | 3.942
C-H: C=C[C](CC#N)C(=O)NCNC(C)=O + hydrogen atom, [H] | 3.654
C-C: C=C[CH]CC#N + CC(=O)NCN[C]=O | 3.309
C-C: C=C[CH]C(=O)NCNC(C)=O + [CH2]C#N | 2.859